Geometry (calculated, gas phase, Å, at the energy minimum):

20
C5H11FN2O
F 3.4968 -0.9837 -1.7423
H -2.8867 1.2656 0.3887
C 0.8355 -0.8244 0.0031
C 3.1207 -0.2777 -0.6043
H -2.8137 1.0485 2.1243
H -3.1060 -0.3414 1.0827
H 3.3519 -0.8956 0.2576
H -0.4947 1.2673 1.1685
H -1.1848 -1.3428 -0.2211
O 1.1463 -1.7809 0.6838
H -0.8081 -0.1048 -2.1803
C -0.6208 -0.4069 -0.1608
H 1.3481 0.7203 -1.1957
N 1.7361 -0.0043 -0.6127
C -1.0485 0.3278 1.1084
H -0.7466 -0.2857 1.9569
H -1.6778 0.9332 -1.2881
N -0.7925 0.4488 -1.3337
H 3.6914 0.6468 -0.6088
C -2.5467 0.5899 1.1739
SMILES: CC[C@@H](N)C(=O)NCF

28
C7H17N3O
H -1.0689 -2.0286 -1.7873
H -0.2524 -0.2269 2.4940
C -0.3338 1.8135 3.1702
H -1.3086 1.7504 3.6542
H -2.0781 2.3306 -0.1980
H -0.2067 2.8316 2.8009
N -1.2004 2.1021 0.2499
C 1.3451 -2.2817 -0.7965
H 2.8830 -1.1150 -2.5878
C -1.2164 -0.3645 0.1200
H 0.7523 0.8724 1.5573
H 1.9799 0.1544 -1.7509
H 2.3199 -2.7536 -0.9109
H -0.9791 2.8749 0.8619
N 0.9527 -1.6908 -2.0648
N -0.6825 -0.1368 -1.1009
H -0.6504 -0.8451 -3.0464
H 1.4151 -1.5400 0.0117
C -0.4070 -1.2066 -2.0481
H -0.4186 0.8177 -1.2875
C 1.8961 -0.6691 -2.4757
C -0.2107 0.7737 2.0650
C -1.3207 0.8641 1.0199
O -1.5695 -1.4615 0.5238
H 1.5965 -0.2567 -3.4389
H -2.2821 0.7686 1.5345
H 0.6164 -3.0326 -0.5005
H 0.4287 1.6554 3.9310
SMILES: CC[C@@H](N)C(=O)NCN(C)C

20
C5H11BrN2O
N -1.6829 1.7870 2.1113
H 3.4197 -0.7203 -0.0355
O -0.3311 1.6619 -0.1824
H -1.9335 -0.2533 1.8992
C -1.8813 0.6631 1.3228
H -2.4228 1.9763 2.7666
H 2.5479 0.6267 -0.7756
H -0.2555 -1.4778 -2.1426
H -1.4370 2.5929 1.5522
H 2.1675 -1.5054 -2.0471
C 1.6371 -1.3055 -1.1138
Br -3.6831 0.5956 0.3495
H 1.9226 -0.1282 0.6810
N -0.5944 -0.5923 -0.3022
C 0.2506 -0.7866 -1.4692
C 2.4303 -0.3264 -0.2619
H 1.5404 -2.2632 -0.5973
H -1.1659 -1.3558 0.0134
C -0.8559 0.6320 0.1977
H 0.3272 0.1791 -1.9662
SMILES: CCCNC(=O)[C@@H](N)Br

23
C6H11F3N2O
O -0.0495 1.6447 0.3751
C -2.7759 1.4406 1.1950
H -3.5298 -1.0502 0.3030
N -2.5538 -0.9342 0.5360
H 3.9564 -1.3652 -0.9561
H 1.6440 -1.1662 -1.9395
N 0.0610 -0.6145 0.2139
C -0.5942 0.5591 0.2986
C 2.0380 -0.4027 -1.2654
F -2.3429 1.2871 2.4521
H -2.4388 0.6948 -0.7476
C 1.5082 -0.6539 0.1388
C -2.1245 0.4247 0.2615
H 1.6573 0.5602 -1.6072
H 1.8375 -1.6271 0.5030
H -2.4541 -1.1405 1.5227
H 3.9357 -0.2238 -2.2967
F -2.5787 2.6976 0.8316
F -4.1068 1.2400 1.2162
H -0.4979 -1.4403 0.0809
C 3.5586 -0.4071 -1.2926
H 3.9584 0.3681 -0.6390
H 1.8918 0.1086 0.8159
SMILES: CCCNC(=O)[C@@H](N)C(F)(F)F

23
C6H13FN2O
H -3.1379 2.2500 -0.8915
H 2.7295 -2.4455 0.5040
H 1.2387 -3.0496 0.7157
H 2.3551 0.7147 2.0121
C 0.1525 -0.4137 1.0841
H 0.1420 -1.3283 -0.6992
H -3.1067 1.3709 -2.4183
H -2.2136 0.1671 0.2724
C 2.5590 -0.1005 1.3238
H -2.2746 2.9158 -2.2745
C 1.4600 -1.1374 1.3988
H 2.6657 0.2745 0.3056
F 3.7673 -0.6905 1.6780
H 1.3828 -1.4706 2.4371
C -2.5142 1.9942 -1.7476
C -1.5784 -0.0339 -0.5894
H -0.6788 1.8986 -0.6175
C -1.2528 1.2716 -1.3008
H -0.6136 1.0608 -2.1610
N 1.7456 -2.2139 0.4566
O -0.3136 0.3937 1.8740
N -0.3985 -0.7198 -0.1052
H -2.1153 -0.7081 -1.2572
SMILES: CCCNC(=O)[C@@H](N)CF